Reaction thermochemistry (computed, gas phase, 298.15 K, ±0.9 kcal/mol):

reaction: type | heat of reaction (kcal/mol) | ΔG (kcal/mol)
CC(=O)N(C(=O)Nc1ncns1)c1cnccn1 + ClCl = O=C(CCl)N(C(=O)Nc1ncns1)c1cnccn1 + Cl: chlorination of a saturated carbon | -22.9 | -21.9
CC(=O)N(C(C)CNO)C1(C(F)(F)F)OC1S(N)(=O)=O + O = CC(=O)N(C(C)CNO)C(O)(C(O)S(N)(=O)=O)C(F)(F)F: opening of the epoxide with water | -10.4 | -0.6
CC(=O)N(C)C1CNC2OOCC21 + ClCl = CN(C(=O)CCl)C1CNC2OOCC21 + Cl: chlorination of a saturated carbon | -23.7 | -22.7
CC(=O)N(C)C1OCCC(C)(CN)C1N(C)C + C = CC(=O)N(C)C1OCCC(C)(C)C1N(C)C + CN: exchange of groups with methane | 3.8 | 1.8
CC(=O)N(C)c1cnn(C(N)[Si](C)(C)C)n1 + C = CC + CN(C=O)c1cnn(C(N)[Si](C)(C)C)n1: exchange of groups with methane | 6.4 | 5.9
CC(=O)N(C)c1nc2onnc2c(F)c1Br + Cl = CC(=O)N(C)c1nc2onnc2c(F)c1Cl + Br: exchange of bromine for chlorine | 1.6 | 1.6